# Computed bonds broken and formed (isolated molecules, 298.15 K, bond dissociation enthalpies in kcal/mol, ±0.5 kcal/mol)

CC1COC2CCCCC2C1 + hydrogen sulfide (S) → methanethiol (CS) + C1CCC2OCCCC2C1; broken C-C in CC1COC2CCCCC2C1 91.3, S-H in hydrogen sulfide (S) 90.9; formed C-S in methanethiol (CS) 74.4, C-H in C1CCC2OCCCC2C1 101.0; ΔH 182.2 - 175.4 = 6.8 kcal/mol